## Bond dissociation enthalpy by substituent (calculated, gas phase, 298.15 K, ±0.5 kcal/mol)

substituent,molecule,product,bond dissociation enthalpy (kcal/mol)
methoxymethyl,COCCC(Br)Oc1ccccc1,COCC[C](Br)Oc1ccccc1 + [H],97.2
isopropenyl,C=C(C)CC(Br)Oc1ccccc1,C=C(C)C[C](Br)Oc1ccccc1 + [H],95.9
acetyl,CC(=O)CC(Br)Oc1ccccc1,CC(=O)C[C](Br)Oc1ccccc1 + [H],96.4
methyl,CCC(Br)Oc1ccccc1,CC[C](Br)Oc1ccccc1 + [H],96.3
H,CC(Br)Oc1ccccc1,C[C](Br)Oc1ccccc1 + [H],96.0
methoxy,COCC(Br)Oc1ccccc1,COC[C](Br)Oc1ccccc1 + [H],97.7
cyanomethyl,N#CCCC(Br)Oc1ccccc1,N#CCC[C](Br)Oc1ccccc1 + [H],96.3

substituent,molecule,product,bond dissociation enthalpy (kcal/mol)
hydroxy,Oc1ccsc1,Oc1[c]scc1 + [H],118.9
methylsulfonyl,CS(=O)(=O)c1ccsc1,CS(=O)(=O)c1[c]scc1 + [H],120.1
bromo,Brc1ccsc1,Brc1[c]scc1 + [H],119.5
methyl,Cc1ccsc1,Cc1[c]scc1 + [H],117.8
isopropyl,CC(C)c1ccsc1,CC(C)c1[c]scc1 + [H],117.8
mercapto,Sc1ccsc1,Sc1[c]scc1 + [H],118.5
amino,Nc1ccsc1,Nc1[c]scc1 + [H],118.6
cyano,N#Cc1ccsc1,N#Cc1[c]scc1 + [H],119.6